**Reaction energies, calculated (gas phase, 298.15 K, ±0.7 kcal/mol)**

reaction: type | ΔH (kcal/mol)
NC(CC=O)CC(=O)O + methanol, CO → COC(O)CC(N)CC(=O)O: addition of methanol to the carbonyl group | -11.0
NC(CC=O)CC(=O)O + methylamine, CN → CN=CCC(N)CC(=O)O + water, O: imine formation with methylamine | -4.2
NC(CC=O)CC(=O)O + methane, C → CCC(N)CC=O + formic acid, O=CO: exchange of groups with methane | 10.9
NC(CC=O)CC(=O)O + methanol, CO → COC(=O)CC(N)CC=O + water, O: esterification with methanol | -4.0
NC(CC=O)CC(=O)O → CC(N)CC=O + carbon dioxide, O=C=O: loss of carbon dioxide | -6.0
NC(CC=O)CC(=O)O + hydrogen peroxide, OO → NC(CC(=O)O)CC(=O)O + water, O: oxidation of the C(=O)-H group with hydrogen peroxide | -88.2
NC(CC=O)CC(=O)O + water, O → NC(CC(=O)O)CC(O)O: hydration of the carbonyl group | -7.2
NC(CC=O)CC(=O)O + chlorine, ClCl → NC(CC(=O)O)C(Cl)C=O + hydrogen chloride, Cl: chlorination of a saturated carbon | -27.6
NC(CC=O)c1ccccc1 + hydrogen peroxide, OO → NC(CC(=O)O)c1ccccc1 + water, O: oxidation of the C(=O)-H group with hydrogen peroxide | -87.6
NC(CC=O)c1ccccc1 + hydrogen, [H][H] → NC(CCO)c1ccccc1: hydrogenation of the C=O bond | -17.5
NC(CC=O)c1ccccc1 + hydroxylamine, NO → NC(CC=NO)c1ccccc1 + water, O: oxime formation | -11.6
NC(CC=O)c1ccccc1 + water, O → NC(CC(O)O)c1ccccc1: hydration of the carbonyl group | -8.8
NC(CC=O)c1ccccc1 + methanol, CO → COC(O)CC(N)c1ccccc1: addition of methanol to the carbonyl group | -13.5
NC(CC=O)c1ccccc1 + chlorine, ClCl → NC(CC=O)c1ccc(Cl)cc1 + hydrogen chloride, Cl: chlorination of the aromatic ring | -29.5
NC(CC=O)c1ccccc1 + hydrogen cyanide, C#N → N#CC(O)CC(N)c1ccccc1: addition of hydrogen cyanide to the carbonyl group | -15.6
NC(CC=O)c1ccccc1 + methane, C → toluene, Cc1ccccc1 + NCCC=O: exchange of groups with methane | 5.5
NC(CCC(=O)O)c1ccc(C(F)(F)F)cc1 + methylamine, CN → CNC(=O)CCC(N)c1ccc(C(F)(F)F)cc1 + water, O: condensation of the acid with methylamine | -6.3
NC(CCC(=O)O)c1ccc(C(F)(F)F)cc1 + methane, C → CCCC(=O)O + NCc1ccc(C(F)(F)F)cc1: exchange of groups with methane | 6.9
NC(CCC(=O)O)c1ccc(C(F)(F)F)cc1 + nitric acid, O[N+](=O)[O-] → NC(CCC(=O)O)c1ccc(C(F)(F)F)cc1[N+](=O)[O-] + water, O: nitration of the aromatic ring with nitric acid | -25.5
NC(CCC(=O)O)c1ccc(C(F)(F)F)cc1 + chlorine, ClCl → NC(Cl)(CCC(=O)O)c1ccc(C(F)(F)F)cc1 + hydrogen chloride, Cl: chlorination of a saturated carbon | -34.6
NC(CCC(=O)O)c1ccc(C(F)(F)F)cc1 → CCC(N)c1ccc(C(F)(F)F)cc1 + carbon dioxide, O=C=O: loss of carbon dioxide | -5.8
NC(CCC(=O)O)c1ccc(C(F)(F)F)cc1 + chlorine, ClCl → NC(CCC(=O)O)c1ccc(C(F)(F)F)cc1Cl + hydrogen chloride, Cl: chlorination of the aromatic ring | -26.9
NC(CCC(=O)O)c1ccc(C(F)(F)F)cc1 + methanol, CO → COC(=O)CCC(N)c1ccc(C(F)(F)F)cc1 + water, O: esterification with methanol | -4.8
NC(CCC(=O)O)c1ccc(C(F)(F)F)cc1 + chlorine, ClCl → NC(c1ccc(C(F)(F)F)cc1)C(Cl)CC(=O)O + hydrogen chloride, Cl: chlorination of a saturated carbon | -29.8